**Computed deprotonation enthalpies of NC(=O)C1CNNC1 (isolated molecules, 298.15 K, from a machine-learned potential, ±1.9 kJ/mol)**

{"ion_formed": "[NH-]C(=O)C1CNNC1", "atom": "N", "deprotonation_enthalpy_kj_per_mol": 1479.4}
{"ion_formed": "NC(=O)[C-]1CNNC1", "atom": "C", "deprotonation_enthalpy_kj_per_mol": 1550.9}
{"ion_formed": "NC(=O)C1C[N-]NC1", "atom": "N", "deprotonation_enthalpy_kj_per_mol": 1592.6}